Deprotonation enthalpy by substituent, computed (isolated molecules, 298.15 K, ±0.5 kcal/mol):

substituent	molecule	product	deprotonation enthalpy (kcal/mol)
carboxy	CCCC(=O)CC(=O)O	CCCC(=O)[CH-]C(=O)O	330.0
nitro	CCCC(=O)C[N+](=O)[O-]	CCCC(=O)[CH-][N+](=O)[O-]	331.9
4-cyanophenyl	CCCC(=O)Cc1ccc(C#N)cc1	CCCC(=O)[CH-]c1ccc(C#N)cc1	335.6
formyl	CCCC(=O)CC=O	CCCC(=O)[CH-]C=O	336.9
cyano	CCCC(=O)CC#N	CCCC(=O)[CH-]C#N	337.0
methylsulfonyl	CCCC(=O)CS(C)(=O)=O	CCCC(=O)[CH-]S(C)(=O)=O	339.2
carbamoyl	CCCC(=O)CC(N)=O	CCCC(=O)[CH-]C(N)=O	339.8
acetyl	CCCC(=O)CC(C)=O	CCCC(=O)[CH-]C(C)=O	340.7
methoxycarbonyl	CCCC(=O)CC(=O)OC	CCCC(=O)[CH-]C(=O)OC	341.7
trifluoromethyl	CCCC(=O)CC(F)(F)F	CCCC(=O)[CH-]C(F)(F)F	348.3
ethynyl	C#CCC(=O)CCC	C#C[CH-]C(=O)CCC	349.1
phenyl	CCCC(=O)Cc1ccccc1	CCCC(=O)[CH-]c1ccccc1	349.9
vinyl	C=CCC(=O)CCC	C=C[CH-]C(=O)CCC	351.6
acetamido	CCCC(=O)CNC(C)=O	CCCC(=O)[CH-]NC(C)=O	352.0
bromo	CCCC(=O)CBr	CCCC(=O)[CH-]Br	354.8
mercapto	CCCC(=O)CS	CCCC(=O)[CH-]S	354.8
chloro	CCCC(=O)CCl	CCCC(=O)[CH-]Cl	355.7
methylthio	CCCC(=O)CSC	CCCC(=O)[CH-]SC	356.4
trimethylsilyl	CCCC(=O)C[Si](C)(C)C	CCCC(=O)[CH-][Si](C)(C)C	356.8
hydroxymethyl	CCCC(=O)CCO	CCCC(=O)[CH-]CO	357.4
benzyl	CCCC(=O)CCc1ccccc1	CCCC(=O)[CH-]Cc1ccccc1	360.3
acetoxy	CCCC(=O)COC(C)=O	CCCC(=O)[CH-]OC(C)=O	360.6
hydroxy	CCCC(=O)CO	CCCC(=O)[CH-]O	361.1
tert-butyl	CCCC(=O)CC(C)(C)C	CCCC(=O)[CH-]C(C)(C)C	362.4
aminomethyl	CCCC(=O)CCN	CCCC(=O)[CH-]CN	363.6
dimethylamino	CCCC(=O)CN(C)C	CCCC(=O)[CH-]N(C)C	363.6
methoxy	CCCC(=O)COC	CCCC(=O)[CH-]OC	363.8
amino	CCCC(=O)CN	CCCC(=O)[CH-]N	364.0
cyclopropyl	CCCC(=O)CC1CC1	CCCC(=O)[CH-]C1CC1	364.2
fluoro	CCCC(=O)CF	CCCC(=O)[CH-]F	364.3
isopropyl	CCCC(=O)CC(C)C	CCCC(=O)[CH-]C(C)C	364.3
methyl	CCCC(=O)CC	C[CH-]C(=O)CCC	367.0
H	CCCC(C)=O	[CH2-]C(=O)CCC	367.6

substituent	molecule	product	deprotonation enthalpy (kcal/mol)
methylsulfonyl	C=CS(=O)(=O)CCS(C)(=O)=O	C=CS(=O)(=O)[CH-]CS(C)(=O)=O	344.7
nitro	C=CS(=O)(=O)CC[N+](=O)[O-]	C=CS(=O)(=O)[CH-]C[N+](=O)[O-]	345.9
carboxy	C=CS(=O)(=O)CCC(=O)O	C=CS(=O)(=O)[CH-]CC(=O)O	347.9
cyano	C=CS(=O)(=O)CCC#N	C=CS(=O)(=O)[CH-]CC#N	351.7
4-nitrophenyl	C=CS(=O)(=O)CCc1ccc([N+](=O)[O-])cc1	C=CS(=O)(=O)[CH-]Cc1ccc([N+](=O)[O-])cc1	352.3
carbamoyl	C=CS(=O)(=O)CCC(N)=O	C=CS(=O)(=O)[CH-]CC(N)=O	352.6
fluoro	C=CS(=O)(=O)CCF	C=CS(=O)(=O)[CH-]CF	352.7
acetoxy	C=CS(=O)(=O)CCOC(C)=O	C=CS(=O)(=O)[CH-]COC(C)=O	352.8
phenoxy	C=CS(=O)(=O)CCOc1ccccc1	C=CS(=O)(=O)[CH-]COc1ccccc1	353.6
4-cyanophenyl	C=CS(=O)(=O)CCc1ccc(C#N)cc1	C=CS(=O)(=O)[CH-]Cc1ccc(C#N)cc1	354.1
acetamido	C=CS(=O)(=O)CCNC(C)=O	C=CS(=O)(=O)[CH-]CNC(C)=O	354.1
trifluoromethyl	C=CS(=O)(=O)CCC(F)(F)F	C=CS(=O)(=O)[CH-]CC(F)(F)F	354.4
cyanomethyl	C=CS(=O)(=O)CCCC#N	C=CS(=O)(=O)[CH-]CCC#N	354.6
4-(trifluoromethyl)phenyl	C=CS(=O)(=O)CCc1ccc(C(F)(F)F)cc1	C=CS(=O)(=O)[CH-]Cc1ccc(C(F)(F)F)cc1	355.4
difluoromethyl	C=CS(=O)(=O)CCC(F)F	C=CS(=O)(=O)[CH-]CC(F)F	355.5
chloromethyl	C=CS(=O)(=O)CCCCl	C=CS(=O)(=O)[CH-]CCCl	355.6
carboxymethyl	C=CS(=O)(=O)CCCC(=O)O	C=CS(=O)(=O)[CH-]CCC(=O)O	356.1
acetyl	C=CS(=O)(=O)CCC(C)=O	C=CS(=O)(=O)[CH-]CC(C)=O	356.8
hydroxy	C=CS(=O)(=O)CCO	C=CS(=O)(=O)[CH-]CO	357.4
methylthio	C=CS(=O)(=O)CCSC	C=CS(=O)(=O)[CH-]CSC	357.5
fluoromethyl	C=CS(=O)(=O)CCCF	C=CS(=O)(=O)[CH-]CCF	358.0
4-fluorophenyl	C=CS(=O)(=O)CCc1ccc(F)cc1	C=CS(=O)(=O)[CH-]Cc1ccc(F)cc1	358.7
methoxy	C=CS(=O)(=O)CCOC	C=CS(=O)(=O)[CH-]COC	359.8
silyl	C=CS(=O)(=O)CC[SiH3]	C=CS(=O)(=O)[CH-]C[SiH3]	360.4
2-thienyl	C=CS(=O)(=O)CCc1cccs1	C=CS(=O)(=O)[CH-]Cc1cccs1	360.4
ethynyl	C#CCCS(=O)(=O)C=C	C#CC[CH-]S(=O)(=O)C=C	360.8
isopropenyl	C=CS(=O)(=O)CCC(=C)C	C=CS(=O)(=O)[CH-]CC(=C)C	361.3
phenyl	C=CS(=O)(=O)CCc1ccccc1	C=CS(=O)(=O)[CH-]Cc1ccccc1	361.3
benzyl	C=CS(=O)(=O)CCCc1ccccc1	C=CS(=O)(=O)[CH-]CCc1ccccc1	361.5
dimethylamino	C=CS(=O)(=O)CCN(C)C	C=CS(=O)(=O)[CH-]CN(C)C	361.8
4-methylphenyl	C=CS(=O)(=O)CCc1ccc(C)cc1	C=CS(=O)(=O)[CH-]Cc1ccc(C)cc1	362.1
aminomethyl	C=CS(=O)(=O)CCCN	C=CS(=O)(=O)[CH-]CCN	362.1
methoxymethyl	C=CS(=O)(=O)CCCOC	C=CS(=O)(=O)[CH-]CCOC	362.4
4-methoxyphenyl	C=CS(=O)(=O)CCc1ccc(OC)cc1	C=CS(=O)(=O)[CH-]Cc1ccc(OC)cc1	362.4
trimethylsilyl	C=CS(=O)(=O)CC[Si](C)(C)C	C=CS(=O)(=O)[CH-]C[Si](C)(C)C	362.7
4-aminophenyl	C=CS(=O)(=O)CCc1ccc(N)cc1	C=CS(=O)(=O)[CH-]Cc1ccc(N)cc1	363.4
2-oxopropyl	C=CS(=O)(=O)CCCC(C)=O	C=CS(=O)(=O)[CH-]CCC(C)=O	363.7
cyclobutyl	C=CS(=O)(=O)CCC1CCC1	C=CS(=O)(=O)[CH-]CC1CCC1	363.8
ethyl	C=CS(=O)(=O)CCCC	C=CS(=O)(=O)[CH-]CCC	364.4
H	C=CS(=O)(=O)CC	C=CS(=O)(=O)[CH-]C	366.3